# Conformers (calculated, isolated molecules, atoms numbered as in the SMILES, hydrogens last, ±0.4 kJ/mol)

## C[Si](C)(C)[C@H]1CC[C@H]1c1ccccc1

| conformer | shape | relative energy (kJ/mol) |
| --- | --- | --- |
| 1 | C1-Si2-C5-C6 -46°; C7-C8-C9-C10 7° | 0.0 |
| 2 | C1-Si2-C5-C6 -51°; C7-C8-C9-C10 179° | 0.5 |
| 3 | C1-Si2-C5-C6 65°; C7-C8-C9-C10 18° | 3.9 |

## C[Si](C)(C)[C@H]1CC[C@@H]1c1ccccc1

| conformer | shape | relative energy (kJ/mol) |
| --- | --- | --- |
| 1 | C1-Si2-C5-C6 -175°; C7-C8-C9-C10 -52° | 0.0 |
| 2 | C1-Si2-C5-C6 -56°; C7-C8-C9-C10 -103° | 2.8 |
| 3 | C1-Si2-C5-C6 -170°; C7-C8-C9-C10 137° | 5.0 |
| 4 | C1-Si2-C5-C6 -170°; C7-C8-C9-C10 37° | 8.2 |